Calculated conformers (gas phase, atoms numbered as in the SMILES, hydrogens last, from a machine-learned potential, ±0.1 kcal/mol)

COc1cc(S)nc(CNc2ccccc2P(C)C)c1:

conformer,shape,ΔE (kcal/mol)
1,C1-O2-C3-C4 177°; C4-C5-S6-H25 -179°; N7-C8-C9-N10 -163°; C8-C9-N10-C11 60°; C9-N10-C11-C12 21°,0.00
2,C1-O2-C3-C4 0°; C4-C5-S6-H25 180°; N7-C8-C9-N10 169°; C8-C9-N10-C11 -84°; C9-N10-C11-C12 17°,0.71
3,C1-O2-C3-C4 178°; C4-C5-S6-H25 0°; N7-C8-C9-N10 -161°; C8-C9-N10-C11 58°; C9-N10-C11-C12 22°,0.82
4,C1-O2-C3-C4 -178°; C4-C5-S6-H25 177°; N7-C8-C9-N10 42°; C8-C9-N10-C11 63°; C9-N10-C11-C12 20°,1.60
5,C1-O2-C3-C4 -179°; C4-C5-S6-H25 179°; N7-C8-C9-N10 125°; C8-C9-N10-C11 162°; C9-N10-C11-C12 20°,2.63

C(C[C@@H]1CNc2nnsc21)C[C@@]12COCC[C@H]1CCN2:

conformer,shape,ΔE (kcal/mol)
1,C11-C1-C2-C3 -179°; C1-C2-C3-C4 180°; C2-C1-C11-C12 176°; C1-C11-C12-C13 71°; C11 on C12 axial; N20 on C12 equatorial; C18 on C17 equatorial,0.00
2,C11-C1-C2-C3 63°; C1-C2-C3-C4 175°; C2-C1-C11-C12 -172°; C1-C11-C12-C13 76°; C11 on C12 axial; N20 on C12 equatorial; C18 on C17 equatorial,0.16
3,C11-C1-C2-C3 -179°; C1-C2-C3-C4 -62°; C2-C1-C11-C12 177°; C1-C11-C12-C13 69°; C11 on C12 axial; N20 on C12 equatorial; C18 on C17 equatorial,0.46
4,C11-C1-C2-C3 -64°; C1-C2-C3-C4 -58°; C2-C1-C11-C12 177°; C1-C11-C12-C13 68°; C11 on C12 axial; N20 on C12 equatorial; C18 on C17 equatorial,0.65
5,C11-C1-C2-C3 70°; C1-C2-C3-C4 53°; C2-C1-C11-C12 157°; C1-C11-C12-C13 56°; C11 on C12 axial; N20 on C12 equatorial; C18 on C17 equatorial,0.96

C(C[C@@H]1CNc2nnsc21)C[C@]12COCC[C@@H]1CCN2:

conformer,shape,ΔE (kcal/mol)
1,C11-C1-C2-C3 -180°; C1-C2-C3-C4 -74°; C2-C1-C11-C12 -173°; C1-C11-C12-C13 -64°; C11 on C12 axial; N20 on C12 equatorial; C18 on C17 equatorial,0.00
2,C11-C1-C2-C3 -60°; C1-C2-C3-C4 -63°; C2-C1-C11-C12 -58°; C1-C11-C12-C13 -46°; C11 on C12 axial; N20 on C12 equatorial; C18 on C17 equatorial,0.31
3,C11-C1-C2-C3 -61°; C1-C2-C3-C4 -67°; C2-C1-C11-C12 -178°; C1-C11-C12-C13 -68°; C11 on C12 axial; N20 on C12 equatorial; C18 on C17 equatorial,0.40
4,C11-C1-C2-C3 -179°; C1-C2-C3-C4 56°; C2-C1-C11-C12 -63°; C1-C11-C12-C13 -45°; C11 on C12 axial; N20 on C12 equatorial; C18 on C17 equatorial,1.58
5,C11-C1-C2-C3 -175°; C1-C2-C3-C4 -72°; C2-C1-C11-C12 101°; C1-C11-C12-C13 -59°; C11 on C12 axial; N20 on C12 equatorial; C18 on C17 equatorial,1.77

C(C[C@@H]1CNc2nnsc21)C[C@]12COCC[C@H]1CCN2:

conformer,shape,ΔE (kcal/mol)
1,C11-C1-C2-C3 67°; C1-C2-C3-C4 177°; C2-C1-C11-C12 -136°; C1-C11-C12-C13 -60°; C11 on C12 equatorial; N20 on C12 axial; C18 on C17 equatorial,0.00
2,C11-C1-C2-C3 -179°; C1-C2-C3-C4 -62°; C2-C1-C11-C12 -175°; C1-C11-C12-C13 -64°; C11 on C12 axial; N20 on C12 equatorial; C18 on C17 axial,2.24
3,C11-C1-C2-C3 57°; C1-C2-C3-C4 176°; C2-C1-C11-C12 60°; C1-C11-C12-C13 164°; C11 on C12 axial; N20 on C12 equatorial; C18 on C17 axial,2.57
4,C11-C1-C2-C3 -62°; C1-C2-C3-C4 -156°; C2-C1-C11-C12 -175°; C1-C11-C12-C13 72°; C11 on C12 equatorial; N20 on C12 axial; C18 on C17 equatorial,2.69
5,C11-C1-C2-C3 50°; C1-C2-C3-C4 175°; C2-C1-C11-C12 70°; C1-C11-C12-C13 -76°; C11 on C12 axial; N20 on C12 equatorial; C18 on C17 axial,3.19

CC(C)(C)CC(O)(O)C1CC1:

conformer,shape,ΔE (kcal/mol)
1,C1-C2-C5-C6 -163°; C2-C5-C6-O7 76°; C5-C6-O7-H23 -59°; C5-C6-O8-H24 -171°; C5-C6-C9-C10 -157°,0.00
2,C1-C2-C5-C6 -55°; C2-C5-C6-O7 -179°; C5-C6-O7-H23 170°; C5-C6-O8-H24 61°; C5-C6-C9-C10 103°,0.59
3,C1-C2-C5-C6 -166°; C2-C5-C6-O7 -163°; C5-C6-O7-H23 59°; C5-C6-O8-H24 176°; C5-C6-C9-C10 84°,1.01
4,C1-C2-C5-C6 -168°; C2-C5-C6-O7 -52°; C5-C6-O7-H23 69°; C5-C6-O8-H24 168°; C5-C6-C9-C10 91°,1.20
5,C1-C2-C5-C6 -45°; C2-C5-C6-O7 -46°; C5-C6-O7-H23 173°; C5-C6-O8-H24 -54°; C5-C6-C9-C10 80°,1.25

F[C@@H]1C=CCC[C@H]1CCl:

conformer,shape,ΔE (kcal/mol)
1,C6-C7-C8-Cl9 59°,0.00
2,C6-C7-C8-Cl9 -66°,0.25
3,C6-C7-C8-Cl9 -170°,1.41
4,C6-C7-C8-Cl9 -172°,3.39
5,C6-C7-C8-Cl9 73°,3.93